Enthalpies of isomers of C7H8OSi, calculated (isolated molecules, 298.15 K, from a machine-learned potential, ±0.4 kcal/mol)

isomer	ΔH relative to the lowest isomer listed (kcal/mol)
CC#Cc1ccc([SiH3])o1	0.0
C#CCc1ccc([SiH3])o1	6.1